Computed conformers of Nc1ccc(/C=C\C=N/CF)cc1 (gas phase, atoms numbered as in the SMILES, hydrogens last, ±0.1 kcal/mol)

conformer  shape                                                                         ΔE (kcal/mol)
1          H14-N1-C2-C3 26°; C4-C5-C6-C7 -147°; C6-C7-C8-N9 -165°; C8-N9-C10-F11 2°      0.00
2          H14-N1-C2-C3 158°; C4-C5-C6-C7 147°; C6-C7-C8-N9 169°; C8-N9-C10-F11 -180°    0.17
3          H14-N1-C2-C3 -157°; C4-C5-C6-C7 33°; C6-C7-C8-N9 52°; C8-N9-C10-F11 153°      1.86
4          H14-N1-C2-C3 -157°; C4-C5-C6-C7 -89°; C6-C7-C8-N9 -180°; C8-N9-C10-F11 -180°  2.86